Conformers, computed (gas phase, atoms numbered as in the SMILES, hydrogens last, ±0.4 kJ/mol)

**COCOC(=O)C[S@](C)=O**

conformer: shape, relative energy (kJ/mol)
1: C1-O2-C3-O4 -73°; O2-C3-O4-C5 151°; C3-O4-C5-O6 9°; O4-C5-C7-S8 95°; C5-C7-S8-C9 70°, 0.0
2: C1-O2-C3-O4 -68°; O2-C3-O4-C5 -81°; C3-O4-C5-O6 -8°; O4-C5-C7-S8 -85°; C5-C7-S8-C9 -71°, 2.6
3: C1-O2-C3-O4 75°; O2-C3-O4-C5 -103°; C3-O4-C5-O6 6°; O4-C5-C7-S8 97°; C5-C7-S8-C9 71°, 4.2
4: C1-O2-C3-O4 -65°; O2-C3-O4-C5 -77°; C3-O4-C5-O6 -10°; O4-C5-C7-S8 -94°; C5-C7-S8-C9 178°, 5.4

**O=C[C@H]1C=CCC[C@@H]1C=O**

1: O1-C2-C3-C4 -124°; C7-C8-C9-O10 -109°, 0.0
2: O1-C2-C3-C4 -130°; C7-C8-C9-O10 -132°, 0.1
3: O1-C2-C3-C4 -125°; C7-C8-C9-O10 -1°, 5.6
4: O1-C2-C3-C4 111°; C7-C8-C9-O10 14°, 8.4
5: O1-C2-C3-C4 1°; C7-C8-C9-O10 17°, 8.4

**COCO[SiH2]c1cccs1**

1: C1-O2-C3-O4 -70°; O2-C3-O4-Si5 -54°; C3-O4-Si5-C6 83°; O4-Si5-C6-C7 -91°, 0.0
2: C1-O2-C3-O4 -71°; O2-C3-O4-Si5 -48°; C3-O4-Si5-C6 -46°; O4-Si5-C6-C7 -103°, 0.9
3: C1-O2-C3-O4 -69°; O2-C3-O4-Si5 -56°; C3-O4-Si5-C6 -163°; O4-Si5-C6-C7 -122°, 4.4
4: C1-O2-C3-O4 68°; O2-C3-O4-Si5 -149°; C3-O4-Si5-C6 53°; O4-Si5-C6-C7 -118°, 7.3
5: C1-O2-C3-O4 -65°; O2-C3-O4-Si5 -178°; C3-O4-Si5-C6 57°; O4-Si5-C6-C7 -113°, 9.3

**CS[C@H]1CCC[C@](CO)(N(C(=O)c2c[nH]nn2)C(F)F)C1**

1: C1-S2-C3-C4 71°; C6-C7-C8-O9 -54°; C7-C8-O9-H34 -26°; C6-C7-N10-C11 36°; C7-N10-C11-O12 26°; S2 on C3 equatorial; C8 on C7 equatorial; N10 on C7 axial; hydrogen bond O9-H···O12 1.89 Å, 0.0
2: C1-S2-C3-C4 61°; C6-C7-C8-O9 147°; C7-C8-O9-H34 55°; C6-C7-N10-C11 -178°; C7-N10-C11-O12 -13°; hydrogen bond O9-H···O12 1.82 Å, 6.2
3: C1-S2-C3-C4 172°; C6-C7-C8-O9 172°; C7-C8-O9-H34 81°; C6-C7-N10-C11 -88°; C7-N10-C11-O12 15°, 13.3
4: C1-S2-C3-C4 -56°; C6-C7-C8-O9 -55°; C7-C8-O9-H34 -60°; C6-C7-N10-C11 177°; C7-N10-C11-O12 8°, 14.2
5: C1-S2-C3-C4 -73°; C6-C7-C8-O9 150°; C7-C8-O9-H34 55°; C6-C7-N10-C11 -174°; C7-N10-C11-O12 -19°; hydrogen bond O9-H···O12 1.84 Å, 18.4

**CCc1cc(OC(F)(F)F)c2c(c1)cc(F)c1ncncc12**

1: C1-C2-C3-C4 -81°; C4-C5-O6-C7 -80°; C5-O6-C7-F8 -173°, 0.0
2: C1-C2-C3-C4 -75°; C4-C5-O6-C7 1°; C5-O6-C7-F8 -61°, 2.5
3: C1-C2-C3-C4 -141°; C4-C5-O6-C7 -80°; C5-O6-C7-F8 -173°, 3.4
4: C1-C2-C3-C4 13°; C4-C5-O6-C7 30°; C5-O6-C7-F8 46°, 6.7

**Br[C@H](CCC1CC1)[C@H]1CO1**

1: Br1-C2-C3-C4 65°; C2-C3-C4-C5 61°; C3-C4-C5-C6 -162°; Br1-C2-C8-C9 -145°, 0.0
2: Br1-C2-C3-C4 60°; C2-C3-C4-C5 55°; C3-C4-C5-C6 147°; Br1-C2-C8-C9 -146°, 1.6
3: Br1-C2-C3-C4 70°; C2-C3-C4-C5 176°; C3-C4-C5-C6 -83°; Br1-C2-C8-C9 100°, 1.8
4: Br1-C2-C3-C4 65°; C2-C3-C4-C5 176°; C3-C4-C5-C6 -81°; Br1-C2-C8-C9 -146°, 2.8
5: Br1-C2-C3-C4 174°; C2-C3-C4-C5 -178°; C3-C4-C5-C6 -155°; Br1-C2-C8-C9 -143°, 3.8